Computed conformers (gas phase, atoms numbered as in the SMILES, hydrogens last, machine-learned potential, ±0.4 kJ/mol):

Cc1ccc(C(=O)CCC(=O)[Si](C)(C)C)cc1

| conformer | shape | ΔE (kJ/mol) |
| --- | --- | --- |
| 1 | C4-C5-C6-O7 177°; C5-C6-C8-C9 -176°; C6-C8-C9-C10 -64°; C8-C9-C10-O11 -52°; C9-C10-Si12-C13 -126° | 0.00 |
| 2 | C4-C5-C6-O7 179°; C5-C6-C8-C9 -177°; C6-C8-C9-C10 -64°; C8-C9-C10-O11 -51°; C9-C10-Si12-C13 -126° | 0.05 |
| 3 | C4-C5-C6-O7 -1°; C5-C6-C8-C9 -177°; C6-C8-C9-C10 -63°; C8-C9-C10-O11 -52°; C9-C10-Si12-C13 -5° | 0.24 |
| 4 | C4-C5-C6-O7 0°; C5-C6-C8-C9 178°; C6-C8-C9-C10 179°; C8-C9-C10-O11 -3°; C9-C10-Si12-C13 -2° | 6.92 |
| 5 | C4-C5-C6-O7 -180°; C5-C6-C8-C9 180°; C6-C8-C9-C10 180°; C8-C9-C10-O11 -2°; C9-C10-Si12-C13 166° | 6.94 |

O=C(O[C@H]1CO[C@H]2CC[C@@H](/C=N\O)[C@@H]2C1)c1cnsn1

| conformer | shape | ΔE (kJ/mol) |
| --- | --- | --- |
| 1 | O1-C2-O3-C4 0°; C2-O3-C4-C5 78°; C9-C10-C11-N12 -150°; C11-N12-O13-H31 178°; O1-C2-C16-C17 -1°; O3 on C4 axial; C8 on C7 equatorial; C10 on C14 equatorial | 0.00 |
| 2 | O1-C2-O3-C4 1°; C2-O3-C4-C5 78°; C9-C10-C11-N12 -94°; C11-N12-O13-H31 -179°; O1-C2-C16-C17 0°; O3 on C4 axial; C8 on C7 equatorial; C10 on C14 equatorial | 1.89 |
| 3 | O1-C2-O3-C4 -2°; C2-O3-C4-C5 156°; C9-C10-C11-N12 -150°; C11-N12-O13-H31 178°; O1-C2-C16-C17 -1°; O3 on C4 axial; C8 on C7 equatorial; C10 on C14 equatorial | 2.08 |
| 4 | O1-C2-O3-C4 0°; C2-O3-C4-C5 79°; C9-C10-C11-N12 -151°; C11-N12-O13-H31 177°; O1-C2-C16-C17 179°; O3 on C4 axial; C8 on C7 equatorial; C10 on C14 equatorial | 3.99 |

C(=N/[C@]12CCSC[C@@H]1SCC2)/c1ccccc1

| conformer | shape | ΔE (kJ/mol) |
| --- | --- | --- |
| 1 | C1-N2-C3-C4 -90°; N2-C1-C12-C13 68°; N2 on C3 axial; C11 on C3 equatorial; S9 on C8 equatorial | 0.00 |
| 2 | C1-N2-C3-C4 -50°; N2-C1-C12-C13 105°; N2 on C3 axial; C11 on C3 equatorial; S9 on C8 equatorial | 3.04 |

Cc1cccc(OCN)c1

| conformer | shape | ΔE (kJ/mol) |
| --- | --- | --- |
| 1 | C5-C6-O7-C8 0°; C6-O7-C8-N9 -180°; O7-C8-N9-H19 60° | 0.00 |
| 2 | C5-C6-O7-C8 -7°; C6-O7-C8-N9 -72°; O7-C8-N9-H19 62° | 0.27 |
| 3 | C5-C6-O7-C8 180°; C6-O7-C8-N9 -180°; O7-C8-N9-H19 60° | 0.37 |
| 4 | C5-C6-O7-C8 176°; C6-O7-C8-N9 -74°; O7-C8-N9-H19 62° | 0.77 |